**Geometry and vibrations of c1cnc(C[C@H]2CC[C@@]34OCOCC[C@@H]3CCNCC[C@H]4C2)nn1, C18H28N4O2, calculated (gas phase, Å, at the energy minimum)**

Vibrational wavenumbers, cm⁻¹: 22, 27, 39, 88, 95, 114, 120, 150, 169, 182, 191, 207, 253, 255, 267, 272, 298, 316, 354, 370, 373, 378, 392, 401, 419, 438, 469, 481, 484, 512, 553, 568, 596, 633, 642, 672, 702, 739, 766, 790, 811, 814, 827, 846, 854, 860, 873, 886, 892, 922, 936, 944, 956, 991, 994, 1004, 1011, 1016, 1027, 1036, 1058, 1066, 1070, 1088, 1090, 1105, 1111, 1114, 1125, 1130, 1139, 1159, 1163, 1174, 1183, 1190, 1205, 1211, 1228, 1240, 1247, 1265, 1275, 1286, 1289, 1294, 1302, 1316, 1321, 1328, 1337, 1341, 1351, 1355, 1364, 1372, 1380, 1387, 1392, 1396, 1403, 1406, 1406, 1416, 1417, 1430, 1450, 1450, 1480, 1481, 1485, 1489, 1491, 1497, 1500, 1503, 1505, 1512, 1521, 1537, 1574, 1599, 2934, 2994, 3013, 3021, 3027, 3028, 3029, 3036, 3037, 3044, 3049, 3054, 3057, 3062, 3066, 3070, 3070, 3079, 3080, 3084, 3087, 3094, 3099, 3108, 3122, 3175, 3206, 3565
Zero-point energy: 288.2 kcal/mol
Entropy at 298.15 K (vibrations below 60 cm^-1 counted as 60): 607.7 J/(mol K)
Rotational constants (GHz): 0.450, 0.143, 0.120

52
C18H28N4O2
C -3.672 0.588 -0.717
H -4.143 0.623 0.278
C -0.550 2.068 -1.177
H -3.411 3.830 -0.406
C 1.974 1.552 0.811
C 3.839 -3.882 1.620
N 2.722 -3.239 1.905
H -1.169 1.663 -1.980
H 0.333 3.552 -2.444
H -1.967 -0.344 -1.611
C 1.614 -3.735 1.324
H -1.847 1.021 1.016
C 0.327 -3.020 1.584
N 1.572 -4.795 0.512
C 0.615 -0.187 -1.059
C -1.375 0.245 0.415
H 4.757 -3.520 2.066
N 2.707 -5.435 0.230
H 0.272 -0.146 -2.094
O 2.493 2.114 -0.360
O 0.583 1.438 0.855
C 3.831 -4.988 0.772
H 1.669 0.078 -1.091
H -0.446 -2.082 -0.942
N -3.459 1.931 -1.246
H -4.369 0.083 -1.388
C -0.926 -0.843 1.415
H 0.179 -2.954 2.664
H 1.208 -1.095 1.401
H 1.323 3.804 -0.064
C 0.676 2.712 -1.836
H 2.466 3.826 -1.414
H 2.471 0.582 0.899
H 2.213 2.170 1.681
C -1.382 3.154 -0.483
C -2.889 2.879 -0.291
H -0.750 -0.388 2.389
H 4.732 -5.528 0.520
C -2.409 -0.259 -0.617
H 1.293 -2.222 -0.850
H -3.089 2.548 0.734
H 1.159 2.009 -2.518
H -0.942 3.401 0.485
H -0.487 -3.605 1.156
C 0.448 -1.613 -0.523
C 0.334 -1.608 0.994
H -1.295 4.049 -1.102
C 1.747 3.208 -0.878
H -4.344 2.285 -1.574
H -2.728 -1.265 -0.337
C -0.157 0.888 -0.263
H -1.751 -1.549 1.542